## Bond lengths and angles (computed, gas phase, atoms numbered as in the SMILES, hydrogens last)

### CCC/C=C\C(=O)CCc1ccccc1

{"bond": "C1-C2", "length_angstrom": 1.522}
{"bond": "C2-C3", "length_angstrom": 1.535}
{"bond": "C3-C4", "length_angstrom": 1.494}
{"bond": "C4=C5", "length_angstrom": 1.342}
{"bond": "C5-C6", "length_angstrom": 1.484}
{"bond": "C6=O7", "length_angstrom": 1.217}
{"bond": "C6-C8", "length_angstrom": 1.514}
{"bond": "C8-C9", "length_angstrom": 1.522}
{"bond": "C9-C10", "length_angstrom": 1.503}
{"bond": "C10:C11", "length_angstrom": 1.395}
{"bond": "C11:C12", "length_angstrom": 1.391}
{"bond": "C12:C13", "length_angstrom": 1.390}
{"bond": "C13:C14", "length_angstrom": 1.391}
{"bond": "C14:C15", "length_angstrom": 1.390}
{"bond": "C15:C10", "length_angstrom": 1.395}
{"bond": "C1-H16", "length_angstrom": 1.090}
{"bond": "C1-H17", "length_angstrom": 1.089}
{"bond": "C1-H18", "length_angstrom": 1.089}
{"bond": "C2-H19", "length_angstrom": 1.091}
{"bond": "C2-H20", "length_angstrom": 1.093}
{"bond": "C3-H21", "length_angstrom": 1.093}
{"bond": "C3-H22", "length_angstrom": 1.086}
{"bond": "C4-H23", "length_angstrom": 1.087}
{"bond": "C5-H24", "length_angstrom": 1.084}
{"bond": "C8-H25", "length_angstrom": 1.094}
{"bond": "C8-H26", "length_angstrom": 1.095}
{"bond": "C9-H27", "length_angstrom": 1.090}
{"bond": "C9-H28", "length_angstrom": 1.090}
{"bond": "C11-H29", "length_angstrom": 1.083}
{"bond": "C12-H30", "length_angstrom": 1.081}
{"bond": "C13-H31", "length_angstrom": 1.081}
{"bond": "C14-H32", "length_angstrom": 1.081}
{"bond": "C15-H33", "length_angstrom": 1.083}

{"angle": "C1-C2-C3", "value_degrees": 112.8}
{"angle": "C2-C3-C4", "value_degrees": 111.5}
{"angle": "C3-C4-C5", "value_degrees": 128.4}
{"angle": "C4-C5-C6", "value_degrees": 126.4}
{"angle": "C5-C6-O7", "value_degrees": 123.8}
{"angle": "C5-C6-C8", "value_degrees": 114.8}
{"angle": "O7-C6-C8", "value_degrees": 121.3}
{"angle": "C6-C8-C9", "value_degrees": 113.4}
{"angle": "C8-C9-C10", "value_degrees": 111.3}
{"angle": "C9-C10-C11", "value_degrees": 120.8}
{"angle": "C9-C10-C15", "value_degrees": 120.7}
{"angle": "C11-C10-C15", "value_degrees": 118.5}
{"angle": "C10-C11-C12", "value_degrees": 120.9}
{"angle": "C11-C12-C13", "value_degrees": 120.1}

### CCC/C=C/C(=O)CN

{"bond": "C1-C2", "length_angstrom": 1.521}
{"bond": "C2-C3", "length_angstrom": 1.529}
{"bond": "C3-C4", "length_angstrom": 1.493}
{"bond": "C4=C5", "length_angstrom": 1.338}
{"bond": "C5-C6", "length_angstrom": 1.477}
{"bond": "C6=O7", "length_angstrom": 1.217}
{"bond": "C6-C8", "length_angstrom": 1.526}
{"bond": "C8-N9", "length_angstrom": 1.447}
{"bond": "C1-H10", "length_angstrom": 1.090}
{"bond": "C1-H11", "length_angstrom": 1.090}
{"bond": "C1-H12", "length_angstrom": 1.089}
{"bond": "C2-H13", "length_angstrom": 1.092}
{"bond": "C2-H14", "length_angstrom": 1.092}
{"bond": "C3-H15", "length_angstrom": 1.092}
{"bond": "C3-H16", "length_angstrom": 1.094}
{"bond": "C4-H17", "length_angstrom": 1.086}
{"bond": "C5-H18", "length_angstrom": 1.084}
{"bond": "C8-H19", "length_angstrom": 1.092}
{"bond": "C8-H20", "length_angstrom": 1.092}
{"bond": "N9-H21", "length_angstrom": 1.012}
{"bond": "N9-H22", "length_angstrom": 1.012}

{"angle": "C1-C2-C3", "value_degrees": 112.0}
{"angle": "C2-C3-C4", "value_degrees": 112.2}
{"angle": "C3-C4-C5", "value_degrees": 124.5}
{"angle": "C4-C5-C6", "value_degrees": 124.6}
{"angle": "C5-C6-O7", "value_degrees": 120.2}
{"angle": "C5-C6-C8", "value_degrees": 119.4}
{"angle": "O7-C6-C8", "value_degrees": 120.4}
{"angle": "C6-C8-N9", "value_degrees": 115.0}

### CCC/C=C\C(=O)CN

{"bond": "C1-C2", "length_angstrom": 1.521}
{"bond": "C2-C3", "length_angstrom": 1.532}
{"bond": "C3-C4", "length_angstrom": 1.495}
{"bond": "C4=C5", "length_angstrom": 1.342}
{"bond": "C5-C6", "length_angstrom": 1.479}
{"bond": "C6=O7", "length_angstrom": 1.217}
{"bond": "C6-C8", "length_angstrom": 1.523}
{"bond": "C8-N9", "length_angstrom": 1.445}
{"bond": "C1-H10", "length_angstrom": 1.089}
{"bond": "C1-H11", "length_angstrom": 1.090}
{"bond": "C1-H12", "length_angstrom": 1.090}
{"bond": "C2-H13", "length_angstrom": 1.092}
{"bond": "C2-H14", "length_angstrom": 1.090}
{"bond": "C3-H15", "length_angstrom": 1.092}
{"bond": "C3-H16", "length_angstrom": 1.088}
{"bond": "C4-H17", "length_angstrom": 1.085}
{"bond": "C5-H18", "length_angstrom": 1.084}
{"bond": "C8-H19", "length_angstrom": 1.094}
{"bond": "C8-H20", "length_angstrom": 1.093}
{"bond": "N9-H21", "length_angstrom": 1.012}
{"bond": "N9-H22", "length_angstrom": 1.012}

{"angle": "C1-C2-C3", "value_degrees": 111.6}
{"angle": "C2-C3-C4", "value_degrees": 111.6}
{"angle": "C3-C4-C5", "value_degrees": 127.0}
{"angle": "C4-C5-C6", "value_degrees": 125.4}
{"angle": "C5-C6-O7", "value_degrees": 123.8}
{"angle": "C5-C6-C8", "value_degrees": 115.2}
{"angle": "O7-C6-C8", "value_degrees": 121.0}
{"angle": "C6-C8-N9", "value_degrees": 115.9}